Distorted molecules: calculated positions (Å) and forces (kJ/mol/Å, ±0.9); atoms in the order of the SMILES, hydrogens last

**C=C[C@H](S/C=C/c1ccncc1)c1ccco1**

Energy above the relaxed shape: 45.0 kJ/mol

C1: at (3.141, 0.160, 0.929); force (76.6, 2.3, 161.2)
C2: at (3.161, -0.338, -0.278); force (10.2, -67.4, -169.7)
C3: at (2.436, 0.190, -1.487); force (-166.4, -35.7, 106.1)
S4: at (1.390, 1.685, -1.141); force (38.8, -5.4, -27.4)
C5: at (0.148, 1.009, -0.146); force (-108.3, 181.6, 154.9)
C6: at (-0.614, 1.809, 0.705); force (109.5, -205.6, -170.1)
C7: at (-1.746, 1.300, 1.474); force (65.6, 18.8, -46.6)
C8: at (-2.351, 2.146, 2.384); force (-62.3, 40.1, 54.7)
C9: at (-3.410, 1.676, 3.155); force (-9.7, 29.9, 18.0)
N10: at (-3.882, 0.431, 3.096); force (-0.2, -59.7, -47.4)
C11: at (-3.313, -0.386, 2.190); force (127.5, 77.0, -53.3)
C12: at (-2.236, 0.009, 1.347); force (-135.8, -41.0, 122.0)
C13: at (1.585, -0.878, -2.084); force (-60.5, -68.1, -140.5)
C14: at (1.071, -2.090, -1.658); force (81.4, 244.0, -146.4)
C15: at (0.366, -2.650, -2.717); force (-12.3, 141.2, -224.8)
C16: at (0.458, -1.750, -3.785); force (2.4, -143.7, 190.7)
O17: at (1.190, -0.687, -3.424); force (58.7, 28.4, 121.6)
H18: at (2.586, 1.038, 1.194); force (-20.1, 17.8, -0.2)
H19: at (3.771, -0.288, 1.709); force (-40.3, 16.7, -32.4)
H20: at (3.745, -1.222, -0.545); force (-0.5, 15.5, 37.0)
H21: at (3.131, 0.509, -2.216); force (72.6, 50.3, -79.2)
H22: at (-0.032, -0.041, -0.231); force (-5.8, -45.4, -8.3)
H23: at (-0.388, 2.848, 0.768); force (12.0, 57.0, 12.6)
H24: at (-2.022, 3.177, 2.486); force (-2.2, -20.6, 1.1)
H25: at (-3.926, 2.327, 3.866); force (28.6, -12.8, -21.1)
H26: at (-3.659, -1.405, 2.120); force (-27.5, -4.2, 13.7)
H27: at (-1.814, -0.698, 0.661); force (4.7, -18.5, -22.2)
H28: at (1.260, -2.470, -0.735); force (31.6, -107.2, 231.3)
H29: at (-0.131, -3.569, -2.751); force (-55.7, -99.4, 1.6)
H30: at (0.099, -1.800, -4.785); force (-12.4, 14.1, -37.1)

**O=C(/C=C(/O)F)CC(F)(F)F**

Energy above the relaxed shape: 71.3 kJ/mol

O1: at (-0.178, 2.231, -0.978); force (0.5, 6.6, 1.4)
C2: at (-0.101, 1.057, -0.672); force (-4.7, -9.9, 1.8)
C3: at (1.142, 0.328, -0.922); force (2.2, 3.3, -0.8)
C4: at (1.388, -0.972, -0.743); force (-2.6, -4.6, 1.5)
O5: at (2.559, -1.543, -1.003); force (0.2, -0.8, 0.0)
F6: at (0.495, -1.851, -0.299); force (2.8, 1.9, -1.3)
C7: at (-1.306, 0.387, -0.027); force (-2.5, -56.9, -38.3)
C8: at (-1.227, 0.402, 1.479); force (-44.4, -741.5, -346.3)
F9: at (-2.309, -0.178, 2.013); force (-67.0, -90.3, 10.3)
F10: at (-0.157, -0.261, 1.940); force (63.1, -97.9, 7.2)
F11: at (-1.167, 1.493, 1.904); force (53.7, 988.4, 373.7)
H12: at (1.959, 0.916, -1.310); force (-1.4, -0.9, 0.5)
H13: at (2.506, -2.480, -0.793); force (-0.5, 1.5, 0.0)
H14: at (-1.430, -0.645, -0.340); force (-0.9, 2.4, -11.4)
H15: at (-2.183, 0.966, -0.306); force (1.3, -1.2, 1.8)